Conformers (calculated, gas phase, atoms numbered as in the SMILES, hydrogens last, ±0.4 kJ/mol)

**N#Cc1ccc(COC(=O)CCCl)cc1**

conformer  shape                                                                                           relative energy (kJ/mol)
1          C5-C6-C7-O8 -83°; C6-C7-O8-C9 -85°; C7-O8-C9-O10 -1°; O8-C9-C11-C12 146°; C9-C11-C12-Cl13 -69°  0.00
2          C5-C6-C7-O8 -101°; C6-C7-O8-C9 81°; C7-O8-C9-O10 4°; O8-C9-C11-C12 131°; C9-C11-C12-Cl13 -65°   0.00
3          C5-C6-C7-O8 77°; C6-C7-O8-C9 82°; C7-O8-C9-O10 1°; O8-C9-C11-C12 180°; C9-C11-C12-Cl13 -180°    0.28
4          C5-C6-C7-O8 80°; C6-C7-O8-C9 84°; C7-O8-C9-O10 3°; O8-C9-C11-C12 -174°; C9-C11-C12-Cl13 -179°   0.31
5          C5-C6-C7-O8 -59°; C6-C7-O8-C9 179°; C7-O8-C9-O10 0°; O8-C9-C11-C12 -179°; C9-C11-C12-Cl13 180°  4.23

**N#Cc1ccc(COC(=O)COC(F)(F)F)cc1**

conformer  shape                                                                                           relative energy (kJ/mol)
1          C5-C6-C7-O8 78°; C6-C7-O8-C9 82°; C7-O8-C9-O10 5°; O8-C9-C11-O12 17°; C9-C11-O12-C13 89°        0.00
2          C5-C6-C7-O8 85°; C6-C7-O8-C9 86°; C7-O8-C9-O10 2°; O8-C9-C11-O12 -176°; C9-C11-O12-C13 95°      0.45
3          C5-C6-C7-O8 -76°; C6-C7-O8-C9 -82°; C7-O8-C9-O10 0°; O8-C9-C11-O12 17°; C9-C11-O12-C13 90°      0.75
4          C5-C6-C7-O8 96°; C6-C7-O8-C9 -84°; C7-O8-C9-O10 -1°; O8-C9-C11-O12 -179°; C9-C11-O12-C13 -178°  1.51
5          C5-C6-C7-O8 82°; C6-C7-O8-C9 85°; C7-O8-C9-O10 3°; O8-C9-C11-O12 -172°; C9-C11-O12-C13 -178°    1.60

**NC(=O)CC(=O)OCC(=O)O**

conformer  shape                                                                                                                      relative energy (kJ/mol)
1          H12-N1-C2-O3 6°; N1-C2-C4-C5 31°; C2-C4-C5-O6 -32°; C4-C5-O7-C8 172°; C5-O7-C8-C9 -72°; hydrogen bond N1-H···O6 2.01 Å     0.00
2          H12-N1-C2-O3 174°; N1-C2-C4-C5 12°; C2-C4-C5-O6 -10°; C4-C5-O7-C8 -177°; C5-O7-C8-C9 74°; hydrogen bond N1-H···O6 1.97 Å   1.63
3          H12-N1-C2-O3 172°; N1-C2-C4-C5 20°; C2-C4-C5-O6 -18°; C4-C5-O7-C8 180°; C5-O7-C8-C9 72°; hydrogen bond N1-H···O6 1.98 Å    5.45
4          H12-N1-C2-O3 171°; N1-C2-C4-C5 31°; C2-C4-C5-O6 -34°; C4-C5-O7-C8 178°; C5-O7-C8-C9 -176°; hydrogen bond N1-H···O6 2.01 Å  9.85

**NC(=O)CC(=O)OCC1CC1**

conformer  shape                                                                                                                     relative energy (kJ/mol)
1          H12-N1-C2-O3 -6°; N1-C2-C4-C5 -33°; C2-C4-C5-O6 36°; C4-C5-O7-C8 -176°; C5-O7-C8-C9 95°; hydrogen bond N1-H···O6 2.00 Å   0.00
2          H12-N1-C2-O3 -6°; N1-C2-C4-C5 -27°; C2-C4-C5-O6 28°; C4-C5-O7-C8 -176°; C5-O7-C8-C9 77°; hydrogen bond N1-H···O6 1.98 Å   0.18
3          H12-N1-C2-O3 170°; N1-C2-C4-C5 30°; C2-C4-C5-O6 -30°; C4-C5-O7-C8 178°; C5-O7-C8-C9 96°; hydrogen bond N1-H···O6 1.98 Å   0.20
4          H12-N1-C2-O3 6°; N1-C2-C4-C5 34°; C2-C4-C5-O6 -39°; C4-C5-O7-C8 178°; C5-O7-C8-C9 177°; hydrogen bond N1-H···O6 2.01 Å    0.64
5          H12-N1-C2-O3 -6°; N1-C2-C4-C5 -34°; C2-C4-C5-O6 37°; C4-C5-O7-C8 -177°; C5-O7-C8-C9 179°; hydrogen bond N1-H···O6 2.00 Å  0.64

**NC(=O)CC(=O)OCC=O**

conformer  shape                                                                                                                      relative energy (kJ/mol)
1          H11-N1-C2-O3 1°; N1-C2-C4-C5 9°; C2-C4-C5-O6 96°; C4-C5-O7-C8 175°; C5-O7-C8-C9 -76°; hydrogen bond N1-H···O10 2.03 Å      0.00
2          H11-N1-C2-O3 3°; N1-C2-C4-C5 8°; C2-C4-C5-O6 -9°; C4-C5-O7-C8 -175°; C5-O7-C8-C9 73°; hydrogen bond N1-H···O6 1.97 Å       4.23
3          H11-N1-C2-O3 175°; N1-C2-C4-C5 6°; C2-C4-C5-O6 1°; C4-C5-O7-C8 179°; C5-O7-C8-C9 70°; hydrogen bond N1-H···O6 1.97 Å       7.11
4          H11-N1-C2-O3 -5°; N1-C2-C4-C5 -30°; C2-C4-C5-O6 33°; C4-C5-O7-C8 -177°; C5-O7-C8-C9 -178°; hydrogen bond N1-H···O6 2.01 Å  9.06
5          H11-N1-C2-O3 174°; N1-C2-C4-C5 144°; C2-C4-C5-O6 121°; C4-C5-O7-C8 -176°; C5-O7-C8-C9 76°                                  15.79

**NC(=O)CC(=O)OCCC(=O)O**

conformer  shape                                                                                                                      relative energy (kJ/mol)
1          H13-N1-C2-O3 6°; N1-C2-C4-C5 29°; C2-C4-C5-O6 -30°; C4-C5-O7-C8 175°; C5-O7-C8-C9 -171°; hydrogen bond N1-H···O6 1.99 Å    0.00
2          H13-N1-C2-O3 -6°; N1-C2-C4-C5 -32°; C2-C4-C5-O6 34°; C4-C5-O7-C8 -176°; C5-O7-C8-C9 -81°; hydrogen bond N1-H···O6 2.00 Å   1.15
3          H13-N1-C2-O3 -5°; N1-C2-C4-C5 -31°; C2-C4-C5-O6 35°; C4-C5-O7-C8 -177°; C5-O7-C8-C9 -83°; hydrogen bond N1-H···O6 2.00 Å   1.56
4          H13-N1-C2-O3 -172°; N1-C2-C4-C5 -28°; C2-C4-C5-O6 30°; C4-C5-O7-C8 -177°; C5-O7-C8-C9 80°; hydrogen bond N1-H···O6 1.99 Å  1.82
5          H13-N1-C2-O3 -5°; N1-C2-C4-C5 -31°; C2-C4-C5-O6 36°; C4-C5-O7-C8 -177°; C5-O7-C8-C9 -179°; hydrogen bond N1-H···O6 2.00 Å  2.45